## Computed effects of one substituent (isolated molecules, 298.15 K, from a machine-learned potential, ±0.5 kcal/mol)

### Bond dissociation enthalpy

substituent	molecule	product	bond dissociation enthalpy (kcal/mol)
tert-butyl	CC(C)(C)CC(=O)C(=O)CS(C)(=O)=O	CC(C)(C)C[C]=O + CS(=O)(=O)C[C]=O	75.6
methylsulfonyl	CS(=O)(=O)CC(=O)C(=O)CS(C)(=O)=O	CS(=O)(=O)C[C]=O + CS(=O)(=O)C[C]=O	80.0
cyclobutyl	CS(=O)(=O)CC(=O)C(=O)CC1CCC1	CS(=O)(=O)C[C]=O + O=[C]CC1CCC1	76.4
acetamido	CC(=O)NCC(=O)C(=O)CS(C)(=O)=O	CC(=O)NC[C]=O + CS(=O)(=O)C[C]=O	77.6
allyl	C=CCCC(=O)C(=O)CS(C)(=O)=O	C=CCC[C]=O + CS(=O)(=O)C[C]=O	76.0
isopropenyl	C=C(C)CC(=O)C(=O)CS(C)(=O)=O	C=C(C)C[C]=O + CS(=O)(=O)C[C]=O	75.7
trifluoromethoxy	CS(=O)(=O)CC(=O)C(=O)COC(F)(F)F	CS(=O)(=O)C[C]=O + O=[C]COC(F)(F)F	75.2
H	CC(=O)C(=O)CS(C)(=O)=O	C[C]=O + CS(=O)(=O)C[C]=O	75.8

### Deprotonation enthalpy

substituent	molecule	product	deprotonation enthalpy (kcal/mol)
carbamoyl	NC(=O)CCCCCBr	NC(=O)[CH-]CCCCBr	365.4
cyano	N#CCCCCCBr	N#C[CH-]CCCCBr	368.6
methoxycarbonyl	COC(=O)CCCCCBr	COC(=O)[CH-]CCCCBr	362.8
methylsulfonyl	CS(=O)(=O)CCCCCBr	CS(=O)(=O)[CH-]CCCCBr	360.7
acetyl	CC(=O)CCCCCBr	CC(=O)[CH-]CCCCBr	358.0
carboxy	O=C(O)CCCCCBr	O=C(O)[CH-]CCCCBr	363.5
nitro	O=[N+]([O-])CCCCCBr	O=[N+]([O-])[CH-]CCCCBr	348.0
formyl	O=CCCCCCBr	O=C[CH-]CCCCBr	357.8